Conformers, calculated (gas phase, atoms numbered as in the SMILES, hydrogens last, from a machine-learned potential, ±0.1 kcal/mol):

CC(C)(C)[C@H]1S[C@H](CC(=O)c2nnn[nH]2)C[C@H]1[Si](C)(C)CCl

| conformer | shape | ΔE (kcal/mol) |
| --- | --- | --- |
| 1 | C1-C2-C5-S6 180°; S6-C7-C8-C9 -179°; C7-C8-C9-O10 106°; C8-C9-C11-N12 -8°; C16-C17-Si18-C19 -153° | 0.00 |
| 2 | C1-C2-C5-S6 -57°; S6-C7-C8-C9 60°; C7-C8-C9-O10 -120°; C8-C9-C11-N12 5°; C16-C17-Si18-C19 79° | 0.24 |
| 3 | C1-C2-C5-S6 -56°; S6-C7-C8-C9 173°; C7-C8-C9-O10 -11°; C8-C9-C11-N12 -3°; C16-C17-Si18-C19 -38° | 0.59 |
| 4 | C1-C2-C5-S6 65°; S6-C7-C8-C9 -46°; C7-C8-C9-O10 -75°; C8-C9-C11-N12 8°; C16-C17-Si18-C19 74° | 0.83 |

CC(C)(C)[C@H]1S[C@@H](CC(=O)c2nnn[nH]2)C[C@@H]1[Si](C)(C)CCl

| conformer | shape | ΔE (kcal/mol) |
| --- | --- | --- |
| 1 | C1-C2-C5-S6 53°; S6-C7-C8-C9 171°; C7-C8-C9-O10 -124°; C8-C9-C11-N12 2°; C16-C17-Si18-C19 -74° | 0.00 |
| 2 | C1-C2-C5-S6 171°; S6-C7-C8-C9 -173°; C7-C8-C9-O10 11°; C8-C9-C11-N12 2°; C16-C17-Si18-C19 166° | 0.35 |
| 3 | C1-C2-C5-S6 -67°; S6-C7-C8-C9 -59°; C7-C8-C9-O10 120°; C8-C9-C11-N12 -5°; C16-C17-Si18-C19 171° | 0.87 |
| 4 | C1-C2-C5-S6 54°; S6-C7-C8-C9 173°; C7-C8-C9-O10 -120°; C8-C9-C11-N12 1°; C16-C17-Si18-C19 49° | 1.10 |
| 5 | C1-C2-C5-S6 -67°; S6-C7-C8-C9 -173°; C7-C8-C9-O10 10°; C8-C9-C11-N12 3°; C16-C17-Si18-C19 41° | 1.68 |

CC(C)(C)[C@H]1SC[C@H]2CCCN[C@]23CN[C@@H](B(O)O)N[C@H]13

| conformer | shape | ΔE (kcal/mol) |
| --- | --- | --- |
| 1 | C1-C2-C5-S6 -77°; N15-C16-B17-O18 18°; C16-B17-O18-H46 1°; C16-B17-O19-H47 -1°; hydrogen bond N12-H···N15 2.27 Å; hydrogen bond O18-H···N15 2.24 Å | 0.00 |
| 2 | C1-C2-C5-S6 40°; N15-C16-B17-O18 -35°; C16-B17-O18-H46 5°; C16-B17-O19-H47 -3°; hydrogen bond N12-H···N15 2.22 Å; hydrogen bond O19-H···N20 2.22 Å | 1.01 |
| 3 | C1-C2-C5-S6 41°; N15-C16-B17-O18 97°; C16-B17-O18-H46 -3°; C16-B17-O19-H47 175°; hydrogen bond O18-H···N20 2.24 Å | 1.70 |
| 4 | C1-C2-C5-S6 -80°; N15-C16-B17-O18 170°; C16-B17-O18-H46 178°; C16-B17-O19-H47 4°; hydrogen bond O19-H···N15 2.08 Å | 3.45 |
| 5 | C1-C2-C5-S6 56°; N15-C16-B17-O18 -72°; C16-B17-O18-H46 175°; C16-B17-O19-H47 -177° | 11.85 |

CC(C)(C)[C@H]1SC[C@H]2CCCN[C@@]23CN[C@H](B(O)O)N[C@@H]13

| conformer | shape | ΔE (kcal/mol) |
| --- | --- | --- |
| 1 | C1-C2-C5-S6 67°; N15-C16-B17-O18 26°; C16-B17-O18-H46 -2°; C16-B17-O19-H47 2° | 0.00 |
| 2 | C1-C2-C5-S6 -179°; N15-C16-B17-O18 -153°; C16-B17-O18-H46 -179°; C16-B17-O19-H47 -3°; hydrogen bond O19-H···N15 2.24 Å | 6.31 |
| 3 | C1-C2-C5-S6 -44°; N15-C16-B17-O18 143°; C16-B17-O18-H46 -8°; C16-B17-O19-H47 -4°; hydrogen bond O19-H···N12 1.84 Å | 6.88 |
| 4 | C1-C2-C5-S6 -55°; N15-C16-B17-O18 -133°; C16-B17-O18-H46 -177°; C16-B17-O19-H47 178° | 9.61 |

CC(C)(C)[C@H]1SC[C@H]2CCCN[C@@]23CN[C@@H](B(O)O)N[C@H]13

| conformer | shape | ΔE (kcal/mol) |
| --- | --- | --- |
| 1 | C1-C2-C5-S6 163°; N15-C16-B17-O18 136°; C16-B17-O18-H46 -5°; C16-B17-O19-H47 4°; hydrogen bond O18-H···N20 2.14 Å | 0.00 |
| 2 | C1-C2-C5-S6 48°; N15-C16-B17-O18 -59°; C16-B17-O18-H46 178°; C16-B17-O19-H47 -3°; hydrogen bond O19-H···N20 2.09 Å | 0.33 |
| 3 | C1-C2-C5-S6 48°; N15-C16-B17-O18 -19°; C16-B17-O18-H46 0°; C16-B17-O19-H47 177°; hydrogen bond O18-H···N15 2.25 Å | 1.90 |
| 4 | C1-C2-C5-S6 -73°; N15-C16-B17-O18 -56°; C16-B17-O18-H46 178°; C16-B17-O19-H47 -180°; hydrogen bond N20-H···O19 2.28 Å | 7.77 |
| 5 | C1-C2-C5-S6 164°; N15-C16-B17-O18 -23°; C16-B17-O18-H46 -175°; C16-B17-O19-H47 177° | 7.95 |

CC(C)(C)[C@H]1SCC[C@](C)(B(O)O)[C@]1(Sc1c[nH]cn1)S(N)(=O)=O

| conformer | shape | ΔE (kcal/mol) |
| --- | --- | --- |
| 1 | C1-C2-C5-S6 157°; C8-C9-B11-O12 36°; C9-B11-O12-H42 174°; C9-B11-O13-H43 24°; C9-C14-S15-C16 -88°; hydrogen bond O13-H···O24 1.78 Å; hydrogen bond N22-H···N20 1.94 Å | 0.00 |
| 2 | C1-C2-C5-S6 -170°; C8-C9-B11-O12 -25°; C9-B11-O12-H42 175°; C9-B11-O13-H43 31°; C9-C14-S15-C16 -69°; hydrogen bond O13-H···N20 1.95 Å; hydrogen bond N22-H···O12 2.09 Å | 0.92 |
| 3 | C1-C2-C5-S6 -165°; C8-C9-B11-O12 125°; C9-B11-O12-H42 -176°; C9-B11-O13-H43 -2°; C9-C14-S15-C16 -170°; C2 on C5 axial; C10 on C9 axial; B11 on C9 equatorial; S15 on C14 equatorial; S21 on C14 axial; hydrogen bond O13-H···O24 1.87 Å; hydrogen bond N22-H···O13 2.19 Å | 3.60 |
| 4 | C1-C2-C5-S6 -73°; C8-C9-B11-O12 -158°; C9-B11-O12-H42 24°; C9-B11-O13-H43 173°; C9-C14-S15-C16 -90°; hydrogen bond O12-H···O24 1.78 Å | 6.87 |
| 5 | C1-C2-C5-S6 39°; C8-C9-B11-O12 180°; C9-B11-O12-H42 178°; C9-B11-O13-H43 168°; C9-C14-S15-C16 -86°; hydrogen bond N22-H···O12 2.08 Å | 12.28 |